**Geometry (computed, isolated molecules, Å, at the energy minimum)**

43
C13H19F2N5O3S
H -3.1931 1.6491 2.0762
C -2.0286 -0.2497 0.6685
C 4.8857 -0.9095 0.7353
C -0.5335 -0.0922 0.9638
S 0.5132 -0.5364 -1.6070
H -0.2246 -2.3157 0.8438
O -0.5746 -1.4578 -1.7401
C 5.4614 0.0678 -0.0667
C -0.4339 1.8528 -0.6413
H -2.5303 -0.5869 1.5771
H -0.4130 0.6013 1.7972
N -4.2798 -0.0155 -1.3713
C -2.6747 1.0553 0.1970
O 0.9160 0.2837 -2.7003
H 3.1517 -2.1678 0.9860
H -3.0618 2.8771 1.0214
C -4.1286 0.7815 -0.2294
H 0.0989 2.2684 -1.4935
F -4.7607 1.9653 -0.4659
C 0.0346 -1.4096 1.3907
C 3.7132 0.0174 -1.5402
N -2.6389 2.0020 1.3054
C -1.9023 1.6458 -0.9845
H -0.3472 2.5522 0.1904
H 1.2594 0.7765 0.1364
H -2.3546 2.5985 -1.2643
H 1.7350 -2.7086 3.4364
H 3.2739 0.3864 -2.4556
N 0.8061 -1.4620 2.4021
O 1.2562 -2.7787 2.6070
N 4.8916 0.5283 -1.1821
C 3.6484 -1.4225 0.3779
H 1.5015 -2.3020 -0.6836
N 1.7988 -1.4818 -1.1921
H -3.7572 -0.8760 -1.3187
C 3.0475 -0.9501 -0.7841
H 5.3905 -1.2519 1.6267
C 0.2424 0.5555 -0.1994
H 6.4204 0.4968 0.1907
H -2.0020 0.9859 -1.8458
F -4.8015 0.2647 0.8680
H -2.1506 -1.0275 -0.0839
H -5.2551 -0.2096 -1.5482

Structure: NC(F)(F)[C@]1(N)CC[C@H](S(=O)(=O)Nc2cccnc2)[C@H](/C=N/O)C1

43
C13H19F2N5O3S
C 4.1054 -0.1827 -1.1762
H -3.5021 -2.0110 0.3697
H -5.9575 1.0332 0.6108
C -0.7321 0.3418 1.6443
H -2.6967 0.9894 2.1762
S 0.7557 1.6237 -0.2724
H -4.6931 1.6131 1.4834
N -3.0525 -1.3587 1.0008
H 3.8719 -0.3596 -2.2181
H 6.2922 -0.9845 1.2689
N -5.0353 0.8166 0.9651
H 5.8701 -1.4076 -1.1483
H 3.0222 1.4904 1.5560
C 5.2078 -0.7711 -0.5796
N 1.2650 -1.7846 -1.9521
H 1.0718 -0.4194 0.7575
H -3.6993 -1.2143 1.7676
H -0.6509 -1.7910 -0.0646
C -4.1738 0.5263 -0.1172
O -0.0961 2.0487 -1.3390
N 4.6710 0.2538 1.5156
C 3.6197 0.8378 0.9363
H -0.2342 1.0373 2.3159
F -4.8319 -0.3442 -0.9314
O 1.0526 2.4922 0.8190
C 5.4458 -0.5330 0.7692
O 1.6205 -2.3449 -0.7156
C 3.2862 0.6379 -0.4054
F -3.9417 1.6348 -0.8966
C 0.1563 0.0773 0.4298
C -2.1096 0.8694 1.2631
H -2.0245 1.8489 0.7880
C -0.5710 -0.8322 -0.5813
H -0.8470 -0.6104 2.1619
C 0.2136 -1.0678 -1.8392
H -0.1076 -0.6073 -2.7666
N 2.1759 1.2531 -1.0200
C -1.9769 -0.3404 -0.9284
H 2.4255 -2.8242 -0.9261
H -2.4652 -1.0938 -1.5504
H 2.0134 0.9716 -1.9760
C -2.8320 -0.0914 0.3146
H -1.9117 0.5767 -1.5093

Structure: NC(F)(F)[C@]1(N)CC[C@H](S(=O)(=O)Nc2cccnc2)[C@H](/C=N\O)C1

41
C14H17N7O3
H -2.2880 3.4134 0.3052
N 2.3038 0.3597 0.8227
C 1.6505 -3.9949 0.5765
H 3.8855 -3.8545 0.2189
O 2.7023 2.7609 -0.8190
C 0.0153 -1.8827 2.3791
C 0.7897 -0.9695 1.4899
N -1.7582 -4.5462 0.8921
H -1.5896 5.5927 -0.6321
N 0.4607 -0.7087 0.2281
C -1.1850 4.6756 -1.0564
C 2.8384 -3.9127 0.3883
H -0.9962 2.2032 -2.1715
H -1.1258 4.8134 -2.1381
H 0.2949 4.6854 0.5305
H 1.3966 2.6603 -2.3370
H 2.8823 2.3135 0.0163
H -0.8432 -1.3663 2.8062
C 0.2605 -4.0041 0.8563
C 1.5021 0.7496 -1.4415
C 1.4730 2.2721 -1.3175
C -1.0701 2.3009 -1.0830
H 0.6695 -2.1767 3.1995
H 2.4246 0.4380 -1.9263
C -0.4761 -3.0842 1.6482
C 0.1987 4.3219 -0.4915
H 0.6473 0.3745 -1.9961
N 1.4329 0.1100 -0.1348
N -1.7450 -3.4514 1.6492
N 1.9100 -0.3267 1.8712
H -1.3805 1.3353 -0.6855
H -1.7430 -6.3473 -0.3711
N -0.5797 -4.9203 0.3904
O -4.0092 -4.9881 1.0421
C 0.2808 2.7743 -0.5155
H 1.0116 4.7699 -1.0607
O -2.6928 -6.3371 -0.1695
H 0.3880 2.4048 0.5085
C -2.0303 3.4408 -0.7560
H -2.9567 3.3974 -1.3264
C -2.9497 -5.2959 0.6104

Structure: C#Cc1nn(C(=O)O)nc1Cc1nnn(C[C@H](O)C2CCCC2)n1

27
C11H15P
H 0.7607 -2.5490 -2.6843
H 1.7478 1.4922 -0.7857
H -1.0083 -2.5953 -2.8106
C 0.8695 -0.4588 -0.6830
H 2.1382 -3.0657 -0.5544
H 0.1900 4.3069 2.4515
H -0.0965 -4.1014 -2.6878
H -1.1565 4.8071 0.3852
C -1.1936 3.8069 0.7886
H 1.4744 -3.5340 1.0227
C 0.9312 0.8981 -0.3952
C -0.1401 -3.0655 -2.3514
H -1.8572 1.1661 1.5018
H 0.9127 3.4481 0.2406
C -1.1449 -0.6336 0.5960
C -0.0433 1.5135 0.3943
C 1.3472 -3.6256 -0.0547
H -1.9602 -1.2290 0.9868
H 1.4400 -4.6788 -0.3203
H -2.1362 3.2958 0.6608
C -1.0838 0.7246 0.8860
C -0.3932 3.5095 2.0173
H -0.7924 2.7967 2.7235
H 1.6455 -0.8992 -1.2964
C 0.0536 2.9640 0.6833
C -0.1715 -1.2507 -0.1920
P -0.3330 -3.0428 -0.5227

Structure: CP(C)c1ccc(C2CC2)cc1

24
C6H13N3O2
N 1.4119 0.5070 -0.3211
H 2.2262 3.0482 1.4509
C -3.0619 -0.9768 -1.6639
H -2.6599 -1.0792 -2.6689
H 2.2191 -1.3994 -0.2798
H -0.6115 0.3430 1.2277
O 2.9910 0.5182 1.2918
C -0.6640 -0.7475 1.2718
O -1.4433 0.6570 -1.0328
H -3.4383 -1.9383 -1.3230
H 0.6523 -1.2385 -1.0863
C 2.2654 1.1370 0.5260
H 1.2343 -1.2461 1.7606
C 1.2414 -0.9298 -0.2261
H 3.2365 2.9513 0.0156
N 0.5983 -1.4032 0.9878
C -1.9887 -0.4072 -0.7721
N -1.6877 -1.1386 0.3295
C 2.2852 2.6425 0.4445
H -0.9788 -1.0416 2.2705
H -3.8830 -0.2648 -1.7065
H 0.6570 1.0254 -0.7436
H -2.0779 -2.0601 0.4106
H 1.4763 3.0414 -0.1632

Structure: CC(=O)NCNCNC(C)=O

19
C9H8O2
C -2.8042 -1.5429 0.0475
H 2.2976 3.2755 0.3417
O -2.5795 -1.2680 -1.3340
H 1.0300 -2.1244 0.3384
H -1.1115 -2.6790 -0.7582
C 0.3207 1.6263 -0.2254
C 2.5945 2.2325 0.5534
H -3.3925 -2.4281 0.2506
C -0.4143 -0.6632 -0.2878
H -3.0097 -0.6722 0.6578
O 3.6932 1.9802 0.9926
H 0.1335 2.6797 -0.3925
H -1.6260 0.9918 -0.8962
H 2.7887 -0.4325 0.8375
C -1.4666 -1.6777 -0.5412
C 1.5603 1.2196 0.2619
C -0.6666 0.6897 -0.5008
C 0.8349 -1.0708 0.1878
C 1.8176 -0.1364 0.4669

Structure: O=Cc1ccc([C@H]2CO2)cc1